**Computed bonds broken and formed (gas phase, 298.15 K, bond dissociation enthalpies in kJ/mol, machine-learned potential, ±2 kJ/mol)**

CCC(=S)CCOC + hydrogen peroxide, OO → CCC(=S)CO + COCO: ΔH -236.2 kJ/mol
  broken: C-C in CCC(=S)CCOC 292.0, O-O in hydrogen peroxide, OO 209.5
  formed: C-O in CCC(=S)CO 329.0, C-O in COCO 408.7